**Tautomers, computed (isolated molecules, 298.15 K, ±0.3 to 0.7 kcal/mol)**

tautomer A: tautomer B; ΔH (A to B) (kcal/mol); ΔG (A to B) (kcal/mol); B at equilibrium (%)
- CN(C)CC#CO: CN(C)CC=C=O; -30.9; -30.0; >99
- C=C(O)NCOC(=O)c1cccc(C(C)=O)c1: CC(=O)NCOC(=O)c1cccc(C(C)=O)c1; -25.8; -26.7; >99
- C=C(O)c1cccc(C(=O)OCNC(C)=O)c1: CC(=O)NCOC(=O)c1cccc(C(C)=O)c1; -12.5; -12.9; >99
- C=C(O)NCOC(=O)c1cccc(C(=C)O)c1: CC(=O)NCOC(=O)c1cccc(C(C)=O)c1; -38.6; -39.4; >99
- C=C(O)c1cccc(C(=O)OCN=C(C)O)c1: CC(=O)NCOC(=O)c1cccc(C(C)=O)c1; -26.7; -27.5; >99
- C=C(O)OC(CP(C)C)=[N+]([O-])O: CC(=O)OC(CP(C)C)[N+](=O)[O-]; -38.7; -39.7; >99
- C=C(O)OC(CP(C)C)[N+](=O)[O-]: CC(=O)OC(CP(C)C)[N+](=O)[O-]; -25.8; -26.6; >99
- CC(=O)OC(CP(C)C)=[N+]([O-])O: CC(=O)OC(CP(C)C)[N+](=O)[O-]; -15.2; -15.0; >99